Electron affinities of radicals (computed, isolated molecules, 298.15 K, from a machine-learned potential, ±0.5 kcal/mol)

radical	anion	electron affinity (kcal/mol)
CC(C)c1cccc(C[NH])c1	CC(C)c1cccc(C[NH-])c1	23.9
CC[C]1CC(OC)OC1=O	CC[C-]1CC(OC)OC1=O	39.9
CSCN(C)C(=O)[CH]CO	CSCN(C)C(=O)[CH-]CO	49.0
CSCN(C)C(=O)CC[O]	CSCN(C)C(=O)CC[O-]	57.8